**Geometry and vibrations (computed, gas phase, Å, at the energy minimum)**

**C[S@@](=O)CSSCOc1ccccc1, C9H12O2S3**

26
C[S@@](=O)CSSCOc1ccccc1
C -0.43 0.65 -4.24
S -0.59 -0.17 -2.65
O -0.08 -1.54 -2.83
C 0.75 0.75 -1.82
S 0.33 2.47 -1.49
S -1.01 2.32 0.03
C 0.10 2.31 1.47
O 0.94 1.19 1.54
C 0.38 -0.04 1.81
C -0.95 -0.24 2.16
C -1.39 -1.54 2.43
C -0.52 -2.62 2.34
C 0.81 -2.40 1.98
C 1.26 -1.12 1.72
H -1.20 0.22 -4.88
H -0.59 1.72 -4.12
H 0.56 0.43 -4.63
H 1.63 0.73 -2.47
H 0.95 0.21 -0.90
H -0.54 2.40 2.34
H 0.76 3.16 1.40
H -1.65 0.58 2.22
H -2.42 -1.69 2.69
H -0.88 -3.62 2.54
H 1.49 -3.23 1.91
H 2.29 -0.93 1.45

Harmonic vibrations (cm^-1): 17, 22, 36, 56, 74, 95, 139, 184, 207, 230, 253, 300, 315, 323, 368, 379, 418, 486, 516, 526, 572, 623, 672, 693, 701, 727, 739, 762, 790, 828, 830, 902, 948, 958, 976, 978, 999, 1016, 1045, 1078, 1104, 1107, 1116, 1172, 1195, 1196, 1239, 1280, 1324, 1327, 1353, 1360, 1423, 1460, 1474, 1478, 1494, 1532, 1641, 1650, 3040, 3042, 3054, 3144, 3149, 3150, 3160, 3188, 3194, 3204, 3214, 3220
Zero-point energy: 517.2 kJ/mol
Entropy at 298.15 K (vibrations below 60 cm^-1 counted as 60): 523.9 J/(mol K)
Rotational constants (GHz): 0.648, 0.363, 0.272

**CSCSSCC=O, C4H8OS3**

16
CSCSSCC=O
C -0.15 1.87 1.08
S 1.21 0.76 1.46
C 0.28 -0.68 2.01
S -0.83 -1.46 0.80
S 0.44 -2.17 -0.61
C 0.61 -0.79 -1.78
C -0.75 -0.40 -2.29
O -1.24 0.68 -2.11
H -0.77 2.03 1.96
H 0.29 2.82 0.79
H -0.75 1.49 0.26
H -0.37 -0.41 2.84
H 1.01 -1.41 2.34
H 1.21 -1.20 -2.60
H 1.11 0.05 -1.32
H -1.30 -1.19 -2.83

Harmonic vibrations (cm^-1): 46, 73, 76, 108, 126, 171, 172, 212, 283, 327, 353, 480, 522, 654, 681, 719, 770, 826, 859, 982, 987, 995, 1054, 1169, 1188, 1222, 1230, 1363, 1412, 1422, 1449, 1474, 1491, 1771, 2953, 3042, 3046, 3053, 3128, 3138, 3150, 3153
Zero-point energy: 307.0 kJ/mol
Entropy at 298.15 K (vibrations below 60 cm^-1 counted as 60): 437.5 J/(mol K)
Rotational constants (GHz): 1.455, 0.971, 0.747

**CSCSSCOc1ccccc1, C9H12OS3**

25
CSCSSCOc1ccccc1
C 0.79 3.21 1.03
S 0.31 2.65 2.67
C -0.62 1.20 2.21
S -2.24 1.71 1.55
S -2.84 0.06 0.52
C -2.12 0.38 -1.12
O -0.72 0.45 -1.14
C -0.00 -0.71 -0.99
C -0.56 -1.97 -0.86
C 0.29 -3.07 -0.73
C 1.67 -2.92 -0.72
C 2.21 -1.64 -0.85
C 1.38 -0.54 -0.98
H 1.31 4.16 1.16
H -0.09 3.37 0.41
H 1.45 2.49 0.56
H -0.77 0.60 3.10
H -0.09 0.62 1.45
H -2.50 -0.40 -1.78
H -2.46 1.36 -1.45
H -1.62 -2.12 -0.85
H -0.15 -4.06 -0.63
H 2.31 -3.78 -0.62
H 3.28 -1.51 -0.84
H 1.79 0.46 -1.09

Harmonic vibrations (cm^-1): 21, 34, 36, 63, 85, 114, 143, 167, 177, 221, 244, 300, 302, 367, 419, 490, 518, 528, 571, 623, 695, 702, 713, 723, 764, 770, 791, 830, 837, 901, 957, 978, 980, 996, 999, 1015, 1044, 1072, 1106, 1143, 1171, 1195, 1215, 1243, 1280, 1324, 1354, 1356, 1360, 1442, 1472, 1477, 1487, 1493, 1532, 1640, 1650, 3040, 3047, 3075, 3138, 3147, 3148, 3152, 3186, 3193, 3203, 3213, 3224
Zero-point energy: 507.8 kJ/mol
Entropy at 298.15 K (vibrations below 60 cm^-1 counted as 60): 510.9 J/(mol K)
Rotational constants (GHz): 0.751, 0.379, 0.294